Calculated enthalpies of homolysis (gas phase, 298.15 K, machine-learned potential, ±0.6 kcal/mol)

COC(=O)C1CCC(=O)C(C(=O)O)C1:

bond	radicals formed	enthalpy of homolysis (kcal/mol)
C-C	COC(=O)C1C[CH]C(=O)CC1 + O=[C]O	82.3
C-H	COC(=O)C1CCC(=O)[C](C(=O)O)C1 + [H]	86.2
C-O	[CH3] + [O]C(=O)C1CCC(=O)C(C(=O)O)C1	88.0
C-H	COC(=O)C1C[CH]C(=O)C(C(=O)O)C1 + [H]	91.4
C-C	CO[C]=O + O=C(O)C1C[CH]CCC1=O	92.2
C-H	COC(=O)[C]1CCC(=O)C(C(=O)O)C1 + [H]	92.3
C-H	COC(=O)C1[CH]C(C(=O)O)C(=O)CC1 + [H]	99.8
C-H	COC(=O)C1[CH]CC(=O)C(C(=O)O)C1 + [H]	100.0
C-H	[CH2]OC(=O)C1CCC(=O)C(C(=O)O)C1 + [H]	100.1
C-O	C[O] + O=[C]C1CCC(=O)C(C(=O)O)C1	100.8
C-O	COC(=O)C1CCC(=O)C([C]=O)C1 + [OH]	110.2
O-H	COC(=O)C1CCC(=O)C(C([O])=O)C1 + [H]	110.8

C[Si](C)(C)N(C(=O)C1CCCC1)c1ccccc1:

bond	radicals formed	enthalpy of homolysis (kcal/mol)
C-C	C[Si](C)(C)N([C]=O)c1ccccc1 + [CH]1CCCC1	84.6
C-N	C[Si](C)(C)[N]c1ccccc1 + O=[C]C1CCCC1	88.3
C-H	C[Si](C)(C)N(C(=O)[C]1CCCC1)c1ccccc1 + [H]	90.3
C-Si	[CH3] + C[Si](C)N(C(=O)C1CCCC1)c1ccccc1	93.7
C-H	C[Si](C)(C)N(C(=O)C1C[CH]CC1)c1ccccc1 + [H]	96.5
C-H	C[Si](C)(C)N(C(=O)C1[CH]CCC1)c1ccccc1 + [H]	97.2
C-H	[CH2][Si](C)(C)N(C(=O)C1CCCC1)c1ccccc1 + [H]	101.2
N-Si	C[Si](C)C + O=C([N]c1ccccc1)C1CCCC1	101.3
C-N	C[Si](C)(C)[N]C(=O)C1CCCC1 + [c]1ccccc1	107.0
C-H	C[Si](C)(C)N(C(=O)C1CCCC1)c1c[c]ccc1 + [H]	112.6
C-H	C[Si](C)(C)N(C(=O)C1CCCC1)c1cc[c]cc1 + [H]	113.0
C-H	C[Si](C)(C)N(C(=O)C1CCCC1)c1[c]cccc1 + [H]	113.7

CCC(=O)OCC(C)(C)C:

bond	radicals formed	enthalpy of homolysis (kcal/mol)
C-C	[CH3] + [CH2]C(=O)OCC(C)(C)C	86.6
C-C	[CH2]OC(=O)CC + C[C](C)C	87.5
C-C	CCC(=O)OC[C](C)C + [CH3]	87.8
C-O	CCC([O])=O + [CH2]C(C)(C)C	90.7
C-C	[CH2]C + CC(C)(C)CO[C]=O	93.1
C-H	C[CH]C(=O)OCC(C)(C)C + [H]	93.6
C-H	CCC(=O)O[CH]C(C)(C)C + [H]	98.7
C-O	CC[C]=O + CC(C)(C)C[O]	99.4
C-H	[CH2]CC(=O)OCC(C)(C)C + [H]	101.8
C-H	[CH2]C(C)(C)COC(=O)CC + [H]	102.6

O=S(=O)(Nc1nc[nH]n1)c1ccoc1:

bond	radicals formed	enthalpy of homolysis (kcal/mol)
N-S	O=[S](=O)c1ccoc1 + [NH]c1nc[nH]n1	64.1
C-S	O=[S](=O)Nc1nc[nH]n1 + [c]1ccoc1	92.6
N-H	O=S(=O)([N]c1nc[nH]n1)c1ccoc1 + [H]	96.7
N-H	O=S(=O)(NC1=N[N]C=N1)c1ccoc1 + [H]	98.1
C-N	[NH]S(=O)(=O)c1ccoc1 + [c]1nc[nH]n1	110.6
C-H	O=S(=O)(Nc1n[c][nH]n1)c1ccoc1 + [H]	119.0
C-H	O=S(=O)(Nc1nc[nH]n1)c1c[c]oc1 + [H]	120.7
C-H	O=S(=O)(Nc1nc[nH]n1)c1[c]coc1 + [H]	121.9
C-H	O=S(=O)(Nc1nc[nH]n1)c1[c]occ1 + [H]	122.2